**Vibrations of O=C(OC[C@](/C=N\O)(C1CCCCC1)n1cncn1)c1nc[nH]n1, C14H19N7O3 (calculated, gas phase, harmonic)**

Frequencies (harmonic, cm-1): 19, 28, 35, 50, 62, 69, 85, 100, 104, 122, 146, 184, 191, 211, 230, 254, 260, 274, 304, 317, 345, 362, 404, 423, 443, 458, 469, 494, 524, 540, 588, 595, 665, 678, 690, 692, 724, 790, 803, 813, 814, 840, 866, 875, 878, 889, 900, 907, 908, 917, 937, 947, 970, 983, 997, 1013, 1021, 1036, 1059, 1074, 1091, 1099, 1114, 1115, 1129, 1167, 1172, 1182, 1191, 1212, 1232, 1240, 1266, 1294, 1298, 1302, 1309, 1313, 1320, 1338, 1345, 1358, 1372, 1376, 1382, 1384, 1390, 1392, 1393, 1403, 1415, 1456, 1474, 1488, 1492, 1492, 1494, 1499, 1512, 1522, 1538, 1544, 1713, 1804, 3015, 3019, 3023, 3025, 3041, 3051, 3072, 3076, 3077, 3083, 3104, 3110, 3170, 3212, 3262, 3270, 3274, 3665, 3842
Zero-point energy: 9.509 eV
Entropy at 298.15 K (vibrations below 60 cm^-1 counted as 60): 636.4 J/(mol K)
Rotational constants (GHz): 0.456, 0.145, 0.135